Proton affinities (calculated, isolated molecules, 298.15 K, machine-learned potential, ±2 kJ/mol)

CC(=O)CCN(C)C(C)=O

ion formed	atom	proton affinity (kJ/mol)
CC(=O)CCN(C)C(C)=[OH+]	O	951.7

CC(=O)CN(C)C(=O)CC(F)(F)F

ion formed	atom	proton affinity (kJ/mol)
CC(=O)CN(C)C(=[OH+])CC(F)(F)F	O	887.8

CC(=O)CN(C)C(=O)CC(N)=O

ion formed	atom	proton affinity (kJ/mol)
CC(=O)CN(C)C(=[OH+])CC(N)=O	O	945.2
CC(=[OH+])CN(C)C(=O)CC(N)=O	O	914.1

CC(=O)CN(C)C(=O)CC=O

ion formed	atom	proton affinity (kJ/mol)
CC(=O)CN(C)C(=[OH+])CC=O	O	925.5

CC(=O)CN(C)C(=O)CF

ion formed	atom	proton affinity (kJ/mol)
CC(=O)CN(C)C(=[OH+])CF	O	900.7

CC(=O)CN(C)C(=O)CN

ion formed	atom	proton affinity (kJ/mol)
CC(=O)CN(C)C(=[OH+])CN	O	953.6
CC(=O)CN(C)C(=O)C[NH3+]	N	951.8

CC(=O)CN(C)C(=O)CN(C)C

ion formed	atom	proton affinity (kJ/mol)
CC(=O)CN(C)C(=O)C[NH+](C)C	N	995.1
CC(=O)CN(C)C(=[OH+])CN(C)C	O	962.7

CC(=O)CN(C)C(=O)COC(C)=O

ion formed	atom	proton affinity (kJ/mol)
CC(=O)CN(C)C(=[OH+])COC(C)=O	O	930.7

CC(=O)CN(C)C(=O)C[N+](=O)[O-]

ion formed	atom	proton affinity (kJ/mol)
CC(=O)CN(C)C(=[OH+])C[N+](=O)[O-]	O	885.1

CC(=O)N(C)CC#N

ion formed	atom	proton affinity (kJ/mol)
CC(=[OH+])N(C)CC#N	O	862.8

CC(=O)N(C)CC(F)F

ion formed	atom	proton affinity (kJ/mol)
CC(=[OH+])N(C)CC(F)F	O	890.2

CC(=O)N(C)CCCl

ion formed	atom	proton affinity (kJ/mol)
CC(=[OH+])N(C)CCCl	O	907.1